Reaction enthalpies from bond strengths, computed (gas phase, 298.15 K, bond dissociation enthalpies in kJ/mol, ±2 kJ/mol):

CCCOc1cccc(CN)c1 + ammonia (N) → hydrazine (NN) + CCCOc1cccc(C)c1; broken N-C in CCCOc1cccc(CN)c1 305.8, N-H in ammonia (N) 448.6; formed N-N in hydrazine (NN) 273.5, C-H in CCCOc1cccc(C)c1 374.1; ΔH 754.4 - 647.6 = 106.8 kJ/mol